A relaxed molecule: calculated positions (Å); atoms in the order of the SMILES, hydrogens last

atom x y z
C1 1.575 1.572 -1.072
C2 0.990 2.118 -0.006
C3 1.110 1.582 1.387
C4 -0.256 1.187 1.965
C5 -0.940 0.135 1.119
O6 -2.022 0.342 0.606
C7 -0.206 -1.141 1.009
C8 -0.182 -2.035 0.000
O9 0.516 -3.170 0.177
C10 -0.757 -1.961 -1.398
C11 -1.471 -0.771 -1.943
O12 -0.550 -2.948 -2.086
H13 1.453 1.993 -2.059
H14 2.198 0.692 -0.977
H15 0.364 2.995 -0.135
H16 1.782 0.723 1.389
H17 1.550 2.340 2.038
H18 -0.921 2.049 2.016
H19 -0.124 0.794 2.975
H20 0.411 -1.399 1.863
H21 0.426 -3.654 -0.663
H22 -0.930 0.145 -1.715
H23 -1.567 -0.905 -3.017
H24 -2.448 -0.681 -1.478

Bonds of each atom but hydrogen, with their lengths:
C1: C2 1.333, H13 1.080, H14 1.082
C2: C1 1.333, C3 1.497, H15 1.085
C3: C2 1.497, C4 1.535, H16 1.091, H17 1.092
C4: C3 1.535, C5 1.513, H18 1.090, H19 1.092
C5: C4 1.513, O6 1.215, C7 1.476
O6: C5 1.215
C7: C5 1.476, C8 1.348, H20 1.085
C8: C7 1.348, O9 1.344, C10 1.513
O9: C8 1.344, H21 0.974
C10: C8 1.513, C11 1.491, O12 1.221
C11: C10 1.491, H22 1.088, H23 1.087, H24 1.086
O12: C10 1.221

Double bonds: C1=C2, C5=O6, C7=C8, C10=O12

SMILES: C=CCCC(=O)/C=C(/O)C(C)=O